**Heats of reaction, computed (gas phase, 298.15 K, ±3 kJ/mol)**

reaction	type	ΔH (kJ/mol)
Oc1ccc2cccc(C3CC3)c2c1 + nitric acid, O[N+](=O)[O-] = O=[N+]([O-])c1cc2cccc(C3CC3)c2cc1O + water, O	nitration of the aromatic ring with nitric acid	-135.4
Oc1ccc2cccc(C3CC3)c2c1 + hydrogen, [H][H] = CC(C)c1cccc2ccc(O)cc12	opening of the three-membered ring with hydrogen	-149.2
Oc1ccc2cccc(Cl)c2c1 + nitric acid, O[N+](=O)[O-] = O=[N+]([O-])c1cc2cccc(Cl)c2cc1O + water, O	nitration of the aromatic ring with nitric acid	-129.5
Oc1ccc2cccc(Cl)c2c1 + chlorine, ClCl = Oc1ccc2cc(Cl)cc(Cl)c2c1 + hydrogen chloride, Cl	chlorination of the aromatic ring	-120.0
Oc1ccc2cccc(F)c2c1 + nitric acid, O[N+](=O)[O-] = O=[N+]([O-])c1cc2cccc(F)c2cc1O + water, O	nitration of the aromatic ring with nitric acid	-129.8
Oc1ccc2cccc(F)c2c1 + chlorine, ClCl = Oc1ccc2cc(Cl)cc(F)c2c1 + hydrogen chloride, Cl	chlorination of the aromatic ring	-120.0
Oc1ccc2cccc(S)c2c1 + chlorine, ClCl = Oc1ccc2ccc(Cl)c(S)c2c1 + hydrogen chloride, Cl	chlorination of the aromatic ring	-123.7
Oc1ccc2cccc(S)c2c1 + nitric acid, O[N+](=O)[O-] = O=[N+]([O-])c1cc(O)cc2c(S)cccc12 + water, O	nitration of the aromatic ring with nitric acid	-106.7
Oc1ccc2ccccc2c1 + chlorine, ClCl = Oc1ccc2cc(Cl)ccc2c1 + hydrogen chloride, Cl	chlorination of the aromatic ring	-125.3
Oc1ccc2ccccc2c1 + chlorine, ClCl = Oc1ccc2ccccc2c1Cl + hydrogen chloride, Cl	chlorination of the aromatic ring	-131.0
Oc1cccc2ccc(C3CC3)cc12 + chlorine, ClCl = Oc1cccc2ccc(C3(Cl)CC3)cc12 + hydrogen chloride, Cl	chlorination of a saturated carbon	-120.1
Oc1cccc2ccc(C3CC3)cc12 + nitric acid, O[N+](=O)[O-] = O=[N+]([O-])c1cc2cccc(O)c2cc1C1CC1 + water, O	nitration of the aromatic ring with nitric acid	-117.0
Oc1cccc2ccc(Cl)cc12 + chlorine, ClCl = Oc1c(Cl)ccc2ccc(Cl)cc12 + hydrogen chloride, Cl	chlorination of the aromatic ring	-128.4
Oc1cccc2ccc(Cl)cc12 + nitric acid, O[N+](=O)[O-] = O=[N+]([O-])c1ccc2ccc(Cl)cc2c1O + water, O	nitration of the aromatic ring with nitric acid	-144.8
Oc1cccc2ccc(F)cc12 + nitric acid, O[N+](=O)[O-] = O=[N+]([O-])c1cc(O)c2cc(F)ccc2c1 + water, O	nitration of the aromatic ring with nitric acid	-128.4
Oc1cccc2ccc(F)cc12 + chlorine, ClCl = Oc1cccc2ccc(F)c(Cl)c12 + hydrogen chloride, Cl	chlorination of the aromatic ring	-98.9